# Electron affinities of radicals (computed, gas phase, 298.15 K, machine-learned potential, ±3 kJ/mol)

radical: anion, electron affinity (kJ/mol)
- O=C1OCC(c2ccc(Cl)cc2)[C]1F: O=C1OCC(c2ccc(Cl)cc2)[C-]1F, 208
- CN(C)CC(=S)B([O])O: CN(C)CC(=S)B([O-])O, 295
- O=C([CH]N=Cc1cnon1)Nc1cnnc(C=COC(F)(F)F)c1: O=C([CH-]N=Cc1cnon1)Nc1cnnc(C=COC(F)(F)F)c1, 310
- O=C(CN=Cc1cnon1)[N]c1cnnc(C=COC(F)(F)F)c1: O=C(CN=Cc1cnon1)[N-]c1cnnc(C=COC(F)(F)F)c1, 388